## Calculated effects of one substituent (isolated molecules, 298.15 K, ±0.03 eV)

### Bond dissociation enthalpy

substituent: molecule | product | bond dissociation enthalpy (eV)
- methoxymethyl: COCCC(=O)NCc1ccc(C(F)(F)F)cc1 | COCCC(=O)N[CH]c1ccc(C(F)(F)F)cc1 + [H] | 3.516
- amino: NCC(=O)NCc1ccc(C(F)(F)F)cc1 | NCC(=O)N[CH]c1ccc(C(F)(F)F)cc1 + [H] | 3.526
- hydroxy: O=C(CO)NCc1ccc(C(F)(F)F)cc1 | O=C(CO)N[CH]c1ccc(C(F)(F)F)cc1 + [H] | 3.559
- H: CC(=O)NCc1ccc(C(F)(F)F)cc1 | CC(=O)N[CH]c1ccc(C(F)(F)F)cc1 + [H] | 3.564
- ethyl: CCCC(=O)NCc1ccc(C(F)(F)F)cc1 | CCCC(=O)N[CH]c1ccc(C(F)(F)F)cc1 + [H] | 3.577
- carbamoyl: NC(=O)CC(=O)NCc1ccc(C(F)(F)F)cc1 | NC(=O)CC(=O)N[CH]c1ccc(C(F)(F)F)cc1 + [H] | 3.609
- propargyl: C#CCCC(=O)NCc1ccc(C(F)(F)F)cc1 | C#CCCC(=O)N[CH]c1ccc(C(F)(F)F)cc1 + [H] | 3.618

- hydroxy: CC(=O)c1cccc(C(=O)CO)c1 | CC(=O)c1cccc(C(=O)[CH]O)c1 + [H] | 3.480
- methoxy: COCC(=O)c1cccc(C(C)=O)c1 | CO[CH]C(=O)c1cccc(C(C)=O)c1 + [H] | 3.674
- chloro: CC(=O)c1cccc(C(=O)CCl)c1 | CC(=O)c1cccc(C(=O)[CH]Cl)c1 + [H] | 3.893
- isopropyl: CC(=O)c1cccc(C(=O)CC(C)C)c1 | CC(=O)c1cccc(C(=O)[CH]C(C)C)c1 + [H] | 3.983
- tert-butyl: CC(=O)c1cccc(C(=O)CC(C)(C)C)c1 | CC(=O)c1cccc(C(=O)[CH]C(C)(C)C)c1 + [H] | 4.000
- methoxycarbonyl: COC(=O)CC(=O)c1cccc(C(C)=O)c1 | COC(=O)[CH]C(=O)c1cccc(C(C)=O)c1 + [H] | 4.151
- H: CC(=O)c1cccc(C(C)=O)c1 | [CH2]C(=O)c1cccc(C(C)=O)c1 + [H] | 4.192
- trifluoromethyl: CC(=O)c1cccc(C(=O)CC(F)(F)F)c1 | CC(=O)c1cccc(C(=O)[CH]C(F)(F)F)c1 + [H] | 4.266

### Proton affinity

substituent: molecule | product | proton affinity (eV)
- fluoro: O=C(OCF)c1cccc(Cc2ccccc2)c1 | [OH+]=C(OCF)c1cccc(Cc2ccccc2)c1 | 8.730
- chloro: O=C(OCCl)c1cccc(Cc2ccccc2)c1 | [OH+]=C(OCCl)c1cccc(Cc2ccccc2)c1 | 8.756
- bromo: O=C(OCBr)c1cccc(Cc2ccccc2)c1 | [OH+]=C(OCBr)c1cccc(Cc2ccccc2)c1 | 8.762
- mercapto: O=C(OCS)c1cccc(Cc2ccccc2)c1 | [OH+]=C(OCS)c1cccc(Cc2ccccc2)c1 | 8.858
- hydroxy: O=C(OCO)c1cccc(Cc2ccccc2)c1 | OCOC(=[OH+])c1cccc(Cc2ccccc2)c1 | 8.925
- H: COC(=O)c1cccc(Cc2ccccc2)c1 | COC(=[OH+])c1cccc(Cc2ccccc2)c1 | 8.989
- methyl: CCOC(=O)c1cccc(Cc2ccccc2)c1 | CCOC(=[OH+])c1cccc(Cc2ccccc2)c1 | 9.088
- amino: NCOC(=O)c1cccc(Cc2ccccc2)c1 | NCOC(=[OH+])c1cccc(Cc2ccccc2)c1 | 9.273